# Electron affinities of radicals (computed, gas phase, 298.15 K, ±1.9 kJ/mol)

radical: anion, electron affinity (kJ/mol)
- [NH]Nc1nnc(N)o1: [NH-]Nc1nnc(N)o1, 84.9
- C=CCC[C](O)C#N: C=CCC[C-](O)C#N, 110.8
- COCC[C](C)C#N: COCC[C-](C)C#N, 121.6
- N#C[CH]C1CCC1: N#C[CH-]C1CCC1, 141.9
- N[N]c1nnc(N)o1: N[N-]c1nnc(N)o1, 145.6
- CC[CH]C(=O)CCC: CC[CH-]C(=O)CCC, 169.0
- [NH]c1nnc(NN)o1: [NH-]c1nnc(NN)o1, 204.9
- [NH]c1ccc(C=S)cc1: [NH-]c1ccc(C=S)cc1, 264.8
- C=CCCC([O])C#N: C=CCCC([O-])C#N, 281.9